## Computed enthalpies of isomers of C6H7NO4 (isolated molecules, 298.15 K, from a machine-learned potential, ±0.2 kcal/mol)

isomer,enthalpy above the lowest of these (kcal/mol)
C=C(/C=C\C(=O)OC)[N+](=O)[O-],2.8
C=C(/C=C/C(=O)OC)[N+](=O)[O-],0.0